Computed conformers (gas phase, atoms numbered as in the SMILES, hydrogens last, ±0.1 kcal/mol)

**CC(=O)N[C@H]1C[C@H]1NCc1cccc2c1CCNCC2**

conformer	shape	energy above the lowest (kcal/mol)
1	C1-C2-N4-C5 11°; C2-N4-C5-C6 -154°; C6-C7-N8-C9 -77°; C7-N8-C9-C10 171°; N8-C9-C10-C11 -110°	0.00
2	C1-C2-N4-C5 -171°; C2-N4-C5-C6 -164°; C6-C7-N8-C9 152°; C7-N8-C9-C10 62°; N8-C9-C10-C11 -111°	0.69
3	C1-C2-N4-C5 -15°; C2-N4-C5-C6 163°; C6-C7-N8-C9 156°; C7-N8-C9-C10 53°; N8-C9-C10-C11 -108°	1.53
4	C1-C2-N4-C5 -177°; C2-N4-C5-C6 100°; C6-C7-N8-C9 -155°; C7-N8-C9-C10 -72°; N8-C9-C10-C11 -6°	2.11
5	C1-C2-N4-C5 -175°; C2-N4-C5-C6 98°; C6-C7-N8-C9 -79°; C7-N8-C9-C10 73°; N8-C9-C10-C11 -116°	3.02

**CC(=O)N[C@H]1C[C@@H]1NCc1cccc2c1CCNCC2**

conformer	shape	energy above the lowest (kcal/mol)
1	C1-C2-N4-C5 -174°; C2-N4-C5-C6 -141°; C6-C7-N8-C9 91°; C7-N8-C9-C10 -69°; N8-C9-C10-C11 109°	0.00
2	C1-C2-N4-C5 9°; C2-N4-C5-C6 -148°; C6-C7-N8-C9 86°; C7-N8-C9-C10 177°; N8-C9-C10-C11 -110°	0.43
3	C1-C2-N4-C5 -176°; C2-N4-C5-C6 -144°; C6-C7-N8-C9 -147°; C7-N8-C9-C10 173°; N8-C9-C10-C11 -111°	1.06
4	C1-C2-N4-C5 175°; C2-N4-C5-C6 70°; C6-C7-N8-C9 85°; C7-N8-C9-C10 179°; N8-C9-C10-C11 -110°	1.18
5	C1-C2-N4-C5 -175°; C2-N4-C5-C6 -139°; C6-C7-N8-C9 89°; C7-N8-C9-C10 -175°; N8-C9-C10-C11 3°	1.41

**COC(=O)/C=C\[C@H](O)[SiH3]**

conformer	shape	energy above the lowest (kcal/mol)
1	C1-O2-C3-O4 -1°; O2-C3-C5-C6 -175°; C5-C6-C7-O8 34°; C6-C7-O8-H16 -53°; hydrogen bond O8-H···O4 1.77 Å	0.00
2	C1-O2-C3-O4 0°; O2-C3-C5-C6 175°; C5-C6-C7-O8 -158°; C6-C7-O8-H16 75°	0.90
3	C1-O2-C3-O4 0°; O2-C3-C5-C6 175°; C5-C6-C7-O8 -169°; C6-C7-O8-H16 -104°	0.96
4	C1-O2-C3-O4 0°; O2-C3-C5-C6 176°; C5-C6-C7-O8 -159°; C6-C7-O8-H16 177°	1.19
5	C1-O2-C3-O4 0°; O2-C3-C5-C6 -167°; C5-C6-C7-O8 -66°; C6-C7-O8-H16 71°; hydrogen bond O8-H···O4 1.93 Å	2.11